Dissociation curves, computed (isolated molecules, molecules kept rigid in the shapes that they have in contact, zero with the same shapes far apart, ±0.4 kJ/mol)

O=C(O)CO[SiH3] and ethylene (C=C), Si···C:

| distance (Å) | interaction energy (kJ/mol) |
| --- | --- |
| 3.81 | -10 |
| 4.01 | -13 |
| 4.21 | -14 |
| 4.41 | -13 |
| 4.61 | -12 |
| 4.91 | -10 |
| 5.21 | -8 |
| 5.71 | -5 |
| 6.21 | -3 |
| 7.21 | -1 |
| 8.21 | 0 |
| 10.21 | 0 |

C#CC[P@@H]CCl and ammonia (N), C···N:

| distance (Å) | interaction energy (kJ/mol) |
| --- | --- |
| 2.98 | -11 |
| 3.18 | -17 |
| 3.38 | -18 |
| 3.58 | -17 |
| 3.78 | -16 |
| 4.08 | -13 |
| 4.38 | -10 |
| 4.88 | -6 |
| 5.38 | -4 |
| 6.38 | -2 |
| 7.38 | -1 |
| 9.38 | 0 |

formaldehyde (C=O) and chlorobenzene (Clc1ccccc1), C···Cl:

| distance (Å) | interaction energy (kJ/mol) |
| --- | --- |
| 3.36 | -7 |
| 3.56 | -12 |
| 3.76 | -13 |
| 3.96 | -12 |
| 4.16 | -11 |
| 4.46 | -8 |
| 4.76 | -6 |
| 5.26 | -4 |
| 5.76 | -3 |
| 6.76 | -1 |
| 7.76 | -1 |
| 9.76 | 0 |

guanidinium (NC(N)=[NH2+]) and bromomethane (CBr), H···Br:

| distance (Å) | interaction energy (kJ/mol) |
| --- | --- |
| 2.16 | -35 |
| 2.36 | -45 |
| 2.56 | -48 |
| 2.76 | -46 |
| 2.96 | -42 |
| 3.26 | -36 |
| 3.56 | -30 |
| 4.06 | -21 |
| 4.56 | -16 |
| 5.56 | -9 |
| 6.56 | -6 |
| 8.56 | -3 |

fluorobenzene (Fc1ccccc1) and ethylene glycol (OCCO), F···H:

| distance (Å) | interaction energy (kJ/mol) |
| --- | --- |
| 1.70 | -8 |
| 1.90 | -19 |
| 2.10 | -21 |
| 2.30 | -20 |
| 2.50 | -17 |
| 2.80 | -14 |
| 3.10 | -10 |
| 3.60 | -6 |
| 4.10 | -4 |
| 5.10 | -2 |
| 6.10 | -1 |
| 8.10 | 0 |

trimethylamine (CN(C)C) and hydrazine (NN), N···H:

| distance (Å) | interaction energy (kJ/mol) |
| --- | --- |
| 1.75 | -8 |
| 1.95 | -21 |
| 2.15 | -24 |
| 2.35 | -22 |
| 2.55 | -19 |
| 2.85 | -14 |
| 3.15 | -10 |
| 3.65 | -6 |
| 4.15 | -3 |
| 5.15 | -1 |
| 6.15 | 0 |
| 8.15 | 0 |